Electron affinities of radicals, calculated (gas phase, 298.15 K, from a machine-learned potential, ±1.9 kJ/mol)

radical: anion | electron affinity (kJ/mol)
CC(C)C(C)CC[NH]: CC(C)C(C)CC[NH-] | 81
[O]C(=O)CCO: O=C([O-])CCO | 371
O=C(O)[CH]CO: O=C(O)[CH-]CO | 200
Fc1ccc([S])cc1: Fc1ccc([S-])cc1 | 235
[NH]CCCCCCS: [NH-]CCCCCCS | 87
NCCCCCC[S]: NCCCCCC[S-] | 200